Calculated reaction thermochemistry (isolated molecules, 298.15 K, ±1.8 kJ/mol)

reaction: type | reaction enthalpy (kJ/mol)
CCC(O)OC -> CCC(=O)OC + [H][H]: loss of hydrogen from the alcohol | 5.3